# Calculated conformers (gas phase, atoms numbered as in the SMILES, hydrogens last, from a machine-learned potential, ±0.004 eV)

## CC(C)(C)[C@H]1CCC[C@@H](C(=O)O)O1

conformer,shape,relative energy (eV)
1,C1-C2-C5-C6 177°; C8-C9-C10-O11 -57°; C9-C10-O12-H31 0°; C2 on C5 equatorial; C10 on C9 equatorial; hydrogen bond O12-H···O13 1.88 Å,0.000
2,C1-C2-C5-C6 178°; C8-C9-C10-O11 110°; C9-C10-O12-H31 178°; C2 on C5 equatorial; C10 on C9 equatorial,0.087
3,C1-C2-C5-C6 -63°; C8-C9-C10-O11 -75°; C9-C10-O12-H31 -177°; C2 on C5 equatorial; C10 on C9 equatorial,0.091
4,C1-C2-C5-C6 55°; C8-C9-C10-O11 -60°; C9-C10-O12-H31 0°; hydrogen bond O12-H···O13 1.86 Å,0.189
5,C1-C2-C5-C6 67°; C8-C9-C10-O11 -48°; C9-C10-O12-H31 -2°; hydrogen bond O12-H···O13 1.89 Å,0.243

## O=C(CCO)SCCl

conformer,shape,relative energy (eV)
1,O1-C2-C3-C4 -6°; C2-C3-C4-O5 64°; C3-C4-O5-H13 -67°; O1-C2-S6-C7 2°; C2-S6-C7-Cl8 87°; hydrogen bond O5-H···O1 2.20 Å,0.000
2,O1-C2-C3-C4 -13°; C2-C3-C4-O5 66°; C3-C4-O5-H13 -65°; O1-C2-S6-C7 -1°; C2-S6-C7-Cl8 -179°; hydrogen bond O5-H···O1 2.17 Å,0.065
3,O1-C2-C3-C4 36°; C2-C3-C4-O5 69°; C3-C4-O5-H13 -165°; O1-C2-S6-C7 4°; C2-S6-C7-Cl8 87°,0.074
4,O1-C2-C3-C4 -121°; C2-C3-C4-O5 61°; C3-C4-O5-H13 -171°; O1-C2-S6-C7 4°; C2-S6-C7-Cl8 91°,0.134
5,O1-C2-C3-C4 43°; C2-C3-C4-O5 68°; C3-C4-O5-H13 -167°; O1-C2-S6-C7 1°; C2-S6-C7-Cl8 179°,0.143